Enthalpies of isomers, calculated (isolated molecules, 298.15 K):

C12H12F3N (±0.7 kcal/mol)

| isomer | relative enthalpy (kcal/mol) |
| --- | --- |
| C#CC[C@@H](CN)c1ccc(C(F)(F)F)cc1 | 49.4 |
| C#CC[C@@H](N)Cc1ccc(C(F)(F)F)cc1 | 46.1 |
| C=C(C)N1C[C@@H]1c1ccc(C(F)(F)F)cc1 | 44.3 |
| N/C=C\[C@@H]1C[C@H]1c1ccc(C(F)(F)F)cc1 | 36.2 |
| C=CCN/C=C/c1ccc(C(F)(F)F)cc1 | 36.1 |
| NC/C=C/C=C/c1ccc(C(F)(F)F)cc1 | 30.7 |
| CC/C=C/C=N/c1ccc(C(F)(F)F)cc1 | 28.7 |
| CC/N=C/C=C/c1ccc(C(F)(F)F)cc1 | 27.8 |
| CC(C)(C)c1ccc(C#N)cc1C(F)(F)F | 18.3 |
| Nc1ccc(C2=CCC[C@@H]2C(F)(F)F)cc1 | 9.5 |
| CC(C)c1cccc2cc(C(F)(F)F)[nH]c12 | 2.5 |
| CC(C)c1c[nH]c2cc(C(F)(F)F)ccc12 | 0.0 |

C7H9F (±0.4 kcal/mol)

| isomer | relative enthalpy (kcal/mol) |
| --- | --- |
| FCC#CCC1CC1 | 15.8 |
| C=CCC1=C[C@@H](F)C1 | 0.0 |

C8H15NO (±0.2 kcal/mol)

| isomer | relative enthalpy (kcal/mol) |
| --- | --- |
| C1COC[C@@H]2CCN[C@@H]2C1 | 0.3 |
| C1COC[C@@H]2CCN[C@H]2C1 | 0.0 |

C15H26N4O3S (±0.3 kcal/mol)

| isomer | relative enthalpy (kcal/mol) |
| --- | --- |
| CO[C@@]12CCC[C@@H](O)O[C@H]1CCN2[C@@](C)(c1ncsn1)N(C)C | 1.4 |
| CO[C@@]12CCC[C@@H](O)O[C@H]1CCN2[C@](C)(c1ncsn1)N(C)C | 0.8 |
| CO[C@@]12CCC[C@@H](O)O[C@@H]1CCN2[C@](C)(c1ncsn1)N(C)C | 0.5 |
| CO[C@@]12CCC[C@@H](O)O[C@@H]1CCN2[C@@](C)(c1ncsn1)N(C)C | 0.0 |

C12H11NO (±0.2 kcal/mol)

| isomer | relative enthalpy (kcal/mol) |
| --- | --- |
| N#C/C=C(\Oc1ccccc1)C1CC1 | 4.3 |
| N#C/C=C(/Oc1ccccc1)C1CC1 | 0.0 |

C12H15NO (±0.2 kcal/mol)

| isomer | relative enthalpy (kcal/mol) |
| --- | --- |
| Nc1ccc([C@@H]2O[C@@H]2C2CCC2)cc1 | 1.4 |
| Nc1ccc([C@@H]2O[C@H]2C2CCC2)cc1 | 0.0 |

C12H14N2S (±0.2 kcal/mol)

| isomer | relative enthalpy (kcal/mol) |
| --- | --- |
| C(=C/[C@@H]1[C@@H]2CCCS[C@H]12)/c1ccncn1 | 2.2 |
| C(=C/[C@@H]1[C@H]2CCCS[C@@H]12)/c1ccncn1 | 0.0 |

C8H15BO5 (±0.2 kcal/mol)

| isomer | relative enthalpy (kcal/mol) |
| --- | --- |
| COC(=O)[C@@H]1CCCC[C@@]1(O)B(O)O | 2.0 |
| COC(=O)[C@@H]1CCCC[C@]1(O)B(O)O | 0.0 |